Computed enthalpies of isomers (gas phase, 298.15 K)

**C10H16O (±0.9 kJ/mol)**

{"isomer": "CC/C(=C\\CC(C)=O)C1CC1", "enthalpy_above_the_lowest_of_these_kj_per_mol": 0.0}
{"isomer": "CC/C(=C/CC(C)=O)C1CC1", "enthalpy_above_the_lowest_of_these_kj_per_mol": 0.9}

**C9H16F3NO2 (±1 kJ/mol)**

{"isomer": "CO/C(CC(C)(C)C)=N/COC(F)(F)F", "enthalpy_above_the_lowest_of_these_kj_per_mol": 0.0}
{"isomer": "CO/C(CC(C)(C)C)=N\\COC(F)(F)F", "enthalpy_above_the_lowest_of_these_kj_per_mol": 17.6}

**C16H19N5O (±4 kJ/mol)**

{"isomer": "CC(=O)c1nncc2ccnc(N[C@]34CCNC[C@H]3CC4)c12", "enthalpy_above_the_lowest_of_these_kj_per_mol": 0.0}
{"isomer": "CCc1cccc(CO[C@]23NCC[C@H]2Nc2nnncc23)c1", "enthalpy_above_the_lowest_of_these_kj_per_mol": 43.5}

**C14H24F3N3Si (±1.3 kJ/mol)**

{"isomer": "CN(C)C(C)(C)[C@]1(C(F)(F)F)c2nc[nH]c2[C@H]1[Si](C)(C)C", "enthalpy_above_the_lowest_of_these_kj_per_mol": 0.0}
{"isomer": "CN(C)C(C)(C)[C@]1(C(F)(F)F)c2nc[nH]c2[C@@H]1[Si](C)(C)C", "enthalpy_above_the_lowest_of_these_kj_per_mol": 7.6}

**C9H11NO3 (±2 kJ/mol)**

{"isomer": "O=C(O)N(CO)Cc1ccccc1", "enthalpy_above_the_lowest_of_these_kj_per_mol": 0.0}
{"isomer": "COCN(C(=O)O)c1ccccc1", "enthalpy_above_the_lowest_of_these_kj_per_mol": 48.2}
{"isomer": "CCN(Oc1ccccc1)C(=O)O", "enthalpy_above_the_lowest_of_these_kj_per_mol": 167.0}
{"isomer": "CON(Cc1ccccc1)C(=O)O", "enthalpy_above_the_lowest_of_these_kj_per_mol": 183.5}

**C5H4N2O5 (±2 kJ/mol)**

{"isomer": "O=C[C@H]1C(=O)NC(=O)[C@@H]1[N+](=O)[O-]", "enthalpy_above_the_lowest_of_these_kj_per_mol": 0.0}
{"isomer": "COC(=O)c1coc([N+](=O)[O-])n1", "enthalpy_above_the_lowest_of_these_kj_per_mol": 126.1}
{"isomer": "CC(=O)Oc1cc([N+](=O)[O-])on1", "enthalpy_above_the_lowest_of_these_kj_per_mol": 211.5}
{"isomer": "COC(=O)c1cc([N+](=O)[O-])no1", "enthalpy_above_the_lowest_of_these_kj_per_mol": 218.5}
{"isomer": "COC(=O)c1cc([N+](=O)[O-])on1", "enthalpy_above_the_lowest_of_these_kj_per_mol": 222.5}